Conformers, computed (isolated molecules, atoms numbered as in the SMILES, hydrogens last, from a machine-learned potential, ±0.004 eV)

NCCC(=O)/C=C\Cl:

conformer,shape,energy above the lowest (eV)
1,H9-N1-C2-C3 75°; N1-C2-C3-C4 -66°; C2-C3-C4-O5 -4°; C3-C4-C6-C7 5°,0.000
2,H9-N1-C2-C3 61°; N1-C2-C3-C4 -66°; C2-C3-C4-O5 -2°; C3-C4-C6-C7 1°,0.033
3,H9-N1-C2-C3 -170°; N1-C2-C3-C4 -67°; C2-C3-C4-O5 -3°; C3-C4-C6-C7 179°,0.037
4,H9-N1-C2-C3 -58°; N1-C2-C3-C4 63°; C2-C3-C4-O5 -94°; C3-C4-C6-C7 2°,0.082

NCCC(=O)/C=C/F:

conformer,shape,energy above the lowest (eV)
1,H9-N1-C2-C3 169°; N1-C2-C3-C4 67°; C2-C3-C4-O5 3°; C3-C4-C6-C7 -180°,0.000
2,H9-N1-C2-C3 74°; N1-C2-C3-C4 -67°; C2-C3-C4-O5 -3°; C3-C4-C6-C7 -3°,0.010
3,H9-N1-C2-C3 -58°; N1-C2-C3-C4 -66°; C2-C3-C4-O5 -3°; C3-C4-C6-C7 -179°,0.037
4,H9-N1-C2-C3 -61°; N1-C2-C3-C4 66°; C2-C3-C4-O5 4°; C3-C4-C6-C7 -1°,0.050
5,H9-N1-C2-C3 74°; N1-C2-C3-C4 -68°; C2-C3-C4-O5 -78°; C3-C4-C6-C7 -9°,0.067

NCCC(=O)/C=C/[SiH3]:

conformer,shape,energy above the lowest (eV)
1,H9-N1-C2-C3 -74°; N1-C2-C3-C4 68°; C2-C3-C4-O5 1°; C3-C4-C6-C7 1°,0.000
2,H9-N1-C2-C3 -73°; N1-C2-C3-C4 66°; C2-C3-C4-O5 3°; C3-C4-C6-C7 -180°,0.005
3,H9-N1-C2-C3 -60°; N1-C2-C3-C4 65°; C2-C3-C4-O5 2°; C3-C4-C6-C7 180°,0.041
4,H9-N1-C2-C3 -69°; N1-C2-C3-C4 -177°; C2-C3-C4-O5 0°; C3-C4-C6-C7 -2°,0.068

NCCC(=O)/C=C\[SiH3]:

conformer,shape,energy above the lowest (eV)
1,H9-N1-C2-C3 -169°; N1-C2-C3-C4 -66°; C2-C3-C4-O5 -3°; C3-C4-C6-C7 179°,0.000
2,H9-N1-C2-C3 -61°; N1-C2-C3-C4 66°; C2-C3-C4-O5 4°; C3-C4-C6-C7 -179°,0.037
3,H9-N1-C2-C3 174°; N1-C2-C3-C4 -177°; C2-C3-C4-O5 2°; C3-C4-C6-C7 180°,0.068

Nc1ccc(/C=C/C(=O)C[SiH3])cc1:

conformer,shape,energy above the lowest (eV)
1,H14-N1-C2-C3 -25°; C4-C5-C6-C7 177°; C6-C7-C8-O9 176°; C7-C8-C10-Si11 84°,0.000
2,H14-N1-C2-C3 -24°; C4-C5-C6-C7 -175°; C6-C7-C8-O9 3°; C7-C8-C10-Si11 -81°,0.003
3,H14-N1-C2-C3 26°; C4-C5-C6-C7 -4°; C6-C7-C8-O9 -4°; C7-C8-C10-Si11 81°,0.003
4,H14-N1-C2-C3 27°; C4-C5-C6-C7 -4°; C6-C7-C8-O9 0°; C7-C8-C10-Si11 -85°,0.003
5,H14-N1-C2-C3 25°; C4-C5-C6-C7 -1°; C6-C7-C8-O9 -180°; C7-C8-C10-Si11 179°,0.014

Nc1ccc(/C=C\C(=O)C[SiH3])cc1:

conformer,shape,energy above the lowest (eV)
1,H14-N1-C2-C3 -156°; C4-C5-C6-C7 -33°; C6-C7-C8-O9 134°; C7-C8-C10-Si11 -90°,0.000
2,H14-N1-C2-C3 26°; C4-C5-C6-C7 -144°; C6-C7-C8-O9 -140°; C7-C8-C10-Si11 -148°,0.006
3,H14-N1-C2-C3 157°; C4-C5-C6-C7 37°; C6-C7-C8-O9 -142°; C7-C8-C10-Si11 -145°,0.007